Computed positions (Å), displacements from the relaxed shape (Å), forces (eV/Å, ±0.009) and work on the way back, half of force times distance (eV), distorted molecules. Atoms in the order of the SMILES, hydrogens last

CS(=O)(=O)/C=C\C(=O)CO:

{"atoms": ["C", "S", "O", "O", "C", "C", "C", "O", "C", "O", "H", "H", "H", "H", "H", "H", "H", "H"],
 "positions": [[-2.386, -0.009, -0.711], [-0.773, -0.229, -1.405], [-0.924, -0.791, -2.708], [-0.034, 0.991, -1.224], [-0.018, -1.457, -0.402], [0.579, -1.112, 0.725], [0.585, 0.285, 1.351], [-0.347, 0.575, 2.035], [1.786, 1.087, 1.147], [2.527, 0.826, -0.009], [-2.867, 0.726, -1.309], [-2.896, -1.013, -0.772], [-2.254, 0.304, 0.351], [-0.027, -2.463, -0.77], [1.13, -1.856, 1.29], [2.478, 0.987, 2.042], [1.458, 2.16, 1.148], [1.955, 0.962, -0.781]],
 "displacements": [[-0.012, 0.018, -0.012], [0.002, 0.017, 0.0], [-0.011, 0.007, 0.008], [0.015, 0.005, -0.011], [-0.008, 0.007, -0.011], [-0.037, 0.011, -0.008], [-0.007, 0.031, 0.006], [0.004, -0.009, 0.007], [-0.014, -0.059, 0.005], [-0.018, 0.008, -0.009], [0.004, 0.003, 0.002], [0.012, -0.041, -0.024], [0.001, -0.012, 0.026], [0.019, 0.008, 0.01], [-0.01, 0.025, -0.014], [0.024, -0.027, 0.037], [0.017, -0.016, 0.005], [-0.011, -0.004, -0.024]],
 "forces": [[0.439, -1.551, 1.306], [-0.413, -0.441, -0.057], [0.043, 0.003, -0.314], [0.101, 0.283, 0.085], [-0.156, 0.249, 0.01], [0.606, 0.441, 0.432], [-0.11, -2.434, -0.934], [-0.994, 0.83, 0.906], [1.522, 2.68, 0.631], [0.07, -0.509, -0.217], [-0.488, 0.587, -0.427], [0.431, 1.168, 0.043], [-0.219, -0.16, -0.852], [-0.122, -0.244, -0.246], [-0.081, -0.045, 0.039], [-0.8, -0.119, -1.019], [0.139, -0.748, 0.213], [0.032, 0.01, 0.403]],
 "work": [[0.024], [0.004], [0.001], [-0.001], [-0.001], [0.011], [0.04], [0.003], [0.088], [0.002], [0.001], [0.022], [0.01], [0.003], [0.0], [0.027], [-0.008], [0.005]]}

Sum of the work: 0.231 eV. Energy above the relaxed shape: 0.230 eV

C#CC[C@H]1C(=O)NC(=O)[C@@H]1B(O)O:

{"atoms": ["C", "C", "C", "C", "C", "O", "N", "C", "O", "C", "B", "O", "O", "H", "H", "H", "H", "H", "H", "H", "H"],
 "positions": [[-2.603, 2.052, 0.06], [-1.387, 1.965, -0.38], [-0.007, 1.861, -0.713], [0.713, 0.69, 0.012], [0.753, 0.91, 1.495], [1.141, 1.924, 2.101], [0.289, -0.313, 2.129], [-0.119, -1.256, 1.268], [-0.619, -2.313, 1.512], [0.002, -0.627, -0.178], [0.561, -1.742, -1.129], [0.445, -3.154, -1.075], [1.272, -1.284, -2.251], [-3.467, 2.143, 0.341], [0.014, 1.646, -1.747], [0.551, 2.737, -0.489], [1.669, 0.605, -0.439], [0.337, -0.321, 3.059], [-1.113, -0.515, -0.448], [-0.106, -3.2, -0.134], [1.595, -1.991, -2.831]],
 "displacements": [[-0.07, -0.031, 0.014], [0.0, -0.042, -0.058], [-0.015, 0.005, 0.015], [0.035, 0.018, 0.037], [0.008, 0.013, 0.016], [-0.002, 0.049, 0.046], [0.011, -0.057, 0.036], [0.038, -0.032, 0.051], [-0.062, 0.01, -0.024], [0.035, 0.049, 0.005], [-0.026, -0.004, 0.056], [0.037, -0.088, -0.063], [-0.02, -0.022, -0.006], [0.075, -0.034, -0.022], [-0.052, -0.061, 0.058], [-0.008, -0.027, -0.005], [-0.039, -0.007, -0.058], [0.075, 0.055, -0.034], [-0.045, -0.004, 0.064], [-0.04, 0.048, 0.053], [-0.016, -0.02, -0.021]],
 "forces": [[15.416, -1.409, -5.249], [-7.8, 0.895, 3.325], [0.742, -1.133, 0.577], [-1.613, 0.159, -0.761], [0.923, 1.014, 1.914], [-1.176, -2.849, -1.411], [1.226, 3.09, -3.979], [-0.466, 1.626, -2.179], [-0.178, -1.573, 0.418], [-1.878, -1.831, 1.503], [1.615, -1.661, -3.042], [-2.383, 2.676, 4.298], [-0.399, -0.1, 0.797], [-8.782, 0.876, 2.771], [0.527, -0.085, -1.293], [0.222, 0.965, 0.036], [1.178, 0.199, 0.039], [-0.076, -0.611, 4.456], [1.465, 0.091, 0.278], [1.744, -0.588, -3.004], [-0.307, 0.248, 0.505]],
 "work": [[0.554], [0.115], [0.004], [0.041], [-0.026], [0.101], [0.153], [0.09], [0.007], [0.074], [0.103], [0.297], [-0.003], [0.375], [0.049], [0.014], [0.025], [0.095], [0.024], [0.129], [0.005]]}

Sum of the work: 2.228 eV. Energy above the relaxed shape: 2.213 eV

O=C(O)[C@H]1C[C@@H]1c1ccco1:

{"atoms": ["O", "C", "O", "C", "C", "C", "C", "C", "C", "C", "O", "H", "H", "H", "H", "H", "H", "H", "H"],
 "positions": [[-1.061, -0.054, 3.222], [-0.169, 0.543, 2.673], [0.362, 1.677, 3.17], [0.464, 0.143, 1.403], [0.541, -1.335, 1.114], [-0.456, -0.505, 0.379], [-0.275, -0.188, -1.038], [-1.15, 0.056, -2.046], [-0.358, 0.305, -3.215], [0.932, 0.195, -2.824], [1.006, -0.108, -1.496], [-0.115, 1.858, 3.99], [1.157, 0.702, 1.074], [1.409, -1.669, 0.567], [0.161, -1.989, 1.883], [-1.485, -0.6, 0.694], [-2.222, 0.059, -1.964], [-0.705, 0.536, -4.206], [1.872, 0.296, -3.334]],
 "displacements": [[0.0, 0.0, 0.0], [0.0, 0.0, 0.0], [0.0, 0.0, 0.0], [0.0, 0.0, 0.0], [0.0, 0.0, 0.0], [0.0, 0.0, 0.0], [0.0, 0.0, 0.0], [0.0, 0.0, 0.0], [0.0, 0.0, 0.0], [0.0, 0.0, 0.0], [0.0, 0.0, 0.0], [0.0, 0.0, 0.0], [-0.095, -0.076, 0.045], [0.0, 0.0, 0.0], [0.0, 0.0, 0.0], [0.0, 0.0, 0.0], [0.0, 0.0, 0.0], [0.0, 0.0, 0.0], [0.0, 0.0, 0.0]],
 "forces": [[-0.018, 0.009, 0.03], [-0.069, -0.109, -0.006], [0.007, 0.032, 0.012], [-4.799, -3.835, 2.311], [-0.043, -0.017, -0.006], [-0.02, -0.042, -0.002], [-0.006, -0.003, 0.06], [0.023, 0.01, -0.028], [-0.014, -0.002, 0.03], [0.021, 0.007, -0.014], [0.001, 0.004, -0.01], [0.016, -0.008, -0.026], [4.931, 3.957, -2.359], [-0.011, 0.019, 0.015], [0.001, -0.005, -0.004], [-0.004, -0.005, 0.0], [-0.009, -0.004, 0.0], [-0.001, -0.002, -0.007], [-0.007, -0.004, 0.005]],
 "work": [[0.0], [0.0], [0.0], [0.0], [0.0], [0.0], [0.0], [0.0], [0.0], [0.0], [0.0], [0.0], [0.438], [0.0], [0.0], [0.0], [0.0], [0.0], [0.0]]}

Sum of the work: 0.438 eV. Energy above the relaxed shape: 0.384 eV

CC(=O)CCCN:

{"atoms": ["C", "C", "O", "C", "C", "C", "N", "H", "H", "H", "H", "H", "H", "H", "H", "H", "H", "H"],
 "positions": [[-1.642, -1.739, 0.299], [-0.67, -1.036, -0.563], [0.177, -1.687, -1.181], [-0.835, 0.447, -0.713], [0.549, 1.118, -0.878], [1.311, 1.293, 0.475], [1.318, 0.025, 1.15], [-1.586, -2.816, 0.242], [-1.49, -1.464, 1.363], [-2.654, -1.425, 0.039], [-1.322, 0.85, 0.128], [-1.403, 0.622, -1.591], [1.193, 0.55, -1.541], [0.44, 2.161, -1.291], [2.255, 1.718, 0.282], [0.742, 1.999, 1.102], [1.844, 0.09, 2.023], [1.827, -0.703, 0.642]],
 "displacements": [[0.025, 0.006, -0.012], [-0.007, 0.023, 0.009], [-0.008, -0.011, 0.002], [-0.047, -0.001, -0.013], [-0.01, -0.02, -0.014], [0.028, 0.004, 0.011], [-0.009, 0.016, -0.02], [-0.014, 0.006, 0.018], [-0.006, -0.03, 0.023], [0.024, 0.008, -0.008], [0.006, 0.007, -0.034], [0.012, -0.002, -0.012], [0.029, -0.001, 0.015], [0.014, 0.035, 0.016], [-0.017, -0.007, -0.004], [0.01, 0.01, 0.007], [0.022, -0.014, -0.024], [0.003, -0.024, 0.024]],
 "forces": [[-0.728, 0.059, 1.277], [0.946, -1.454, -0.893], [-0.699, 1.04, 0.519], [2.542, -0.193, -0.278], [0.147, 1.612, 0.587], [-2.335, -0.27, -0.799], [0.864, -1.071, 1.069], [0.225, -0.17, -0.276], [-0.014, 0.07, -0.58], [-0.076, 0.045, 0.03], [-0.792, 0.489, 1.006], [-0.731, 0.148, -0.825], [-0.18, -0.131, -0.231], [0.001, -1.058, 0.149], [1.34, 0.516, -0.267], [0.193, -0.17, -0.143], [-0.372, 0.111, -0.114], [-0.334, 0.427, -0.228]],
 "work": [[0.017], [0.024], [0.002], [0.058], [0.021], [0.038], [0.023], [0.005], [0.008], [0.001], [0.018], [0.0], [0.004], [0.017], [0.013], [0.0], [0.004], [0.008]]}

Sum of the work: 0.260 eV. Energy above the relaxed shape: 0.258 eV